Reaction enthalpies from bond strengths, calculated (isolated molecules, 298.15 K, bond dissociation enthalpies in kJ/mol, ±3 kJ/mol)

CC(=O)CNS(=O)(=O)c1cccc(C2CC2)c1 + Cl -> O=S(=O)(NCCl)c1cccc(C2CC2)c1 + CC=O
Broken: C-C in CC(=O)CNS(=O)(=O)c1cccc(C2CC2)c1 333.7, Cl-H in Cl 431.1
Formed: C-Cl in O=S(=O)(NCCl)c1cccc(C2CC2)c1 336.8, C-H in CC=O 372.9
ΔH = 764.8 - 709.7 = 55.1 kJ/mol

CC(=O)CNS(=O)(=O)c1cccc(Cl)c1 + [H][H] -> CC(C)=O + NS(=O)(=O)c1cccc(Cl)c1
Broken: C-N in CC(=O)CNS(=O)(=O)c1cccc(Cl)c1 358.4, H-H in [H][H] 435.4
Formed: C-H in CC(C)=O 403.2, N-H in NS(=O)(=O)c1cccc(Cl)c1 444.3
ΔH = 793.8 - 847.5 = -53.7 kJ/mol